Bonds broken and formed (calculated, isolated molecules, 298.15 K, bond dissociation enthalpies in kJ/mol, from a machine-learned potential, ±2 kJ/mol)

NCc1cccc(OCS)c1 + N -> NCc1cccc(N)c1 + OCS
Broken: C-O in NCc1cccc(OCS)c1 420, N-H in N 449
Formed: C-N in NCc1cccc(N)c1 435, O-H in OCS 442
ΔH = 869 - 877 = -8 kJ/mol

Cc1ccc(CC(=O)OC(C)C)cc1 + C -> CCC(C)OC(=O)Cc1ccc(C)cc1 + [H][H]
Broken: C-H in Cc1ccc(CC(=O)OC(C)C)cc1 431, C-H in C 438
Formed: C-C in CCC(C)OC(=O)Cc1ccc(C)cc1 383, H-H in [H][H] 435
ΔH = 869 - 818 = 51 kJ/mol

O=CC1CCCC(N[N+](=O)[O-])C1 + O -> O=C(O)C1CCCC(N[N+](=O)[O-])C1 + [H][H]
Broken: C-H in O=CC1CCCC(N[N+](=O)[O-])C1 376, O-H in O 496
Formed: C-O in O=C(O)C1CCCC(N[N+](=O)[O-])C1 458, H-H in [H][H] 435
ΔH = 872 - 893 = -21 kJ/mol